Computed conformers (gas phase, atoms numbered as in the SMILES, hydrogens last, from a machine-learned potential, ±0.1 kcal/mol)

**C=CO[C@H](/C=C/C(C)C)CF**

conformer	shape	energy above the lowest (kcal/mol)
1	C1-C2-O3-C4 8°; C2-O3-C4-C5 -81°; O3-C4-C5-C6 -10°; C5-C6-C7-C8 -118°; O3-C4-C10-F11 -70°	0.00
2	C1-C2-O3-C4 -2°; C2-O3-C4-C5 -156°; O3-C4-C5-C6 3°; C5-C6-C7-C8 118°; O3-C4-C10-F11 -173°	1.26
3	C1-C2-O3-C4 6°; C2-O3-C4-C5 -80°; O3-C4-C5-C6 -7°; C5-C6-C7-C8 -119°; O3-C4-C10-F11 68°	1.40
4	C1-C2-O3-C4 0°; C2-O3-C4-C5 -81°; O3-C4-C5-C6 -127°; C5-C6-C7-C8 -119°; O3-C4-C10-F11 -169°	1.90
5	C1-C2-O3-C4 0°; C2-O3-C4-C5 -157°; O3-C4-C5-C6 2°; C5-C6-C7-C8 117°; O3-C4-C10-F11 67°	2.17

**C=CO[C@H](/C=C\C(C)C)CF**

conformer	shape	energy above the lowest (kcal/mol)
1	C1-C2-O3-C4 -2°; C2-O3-C4-C5 -157°; O3-C4-C5-C6 147°; C5-C6-C7-C8 -123°; O3-C4-C10-F11 -171°	0.00
2	C1-C2-O3-C4 3°; C2-O3-C4-C5 -72°; O3-C4-C5-C6 -38°; C5-C6-C7-C8 -124°; O3-C4-C10-F11 69°	0.53
3	C1-C2-O3-C4 -175°; C2-O3-C4-C5 -72°; O3-C4-C5-C6 127°; C5-C6-C7-C8 -123°; O3-C4-C10-F11 -66°	0.72
4	C1-C2-O3-C4 -165°; C2-O3-C4-C5 -159°; O3-C4-C5-C6 148°; C5-C6-C7-C8 116°; O3-C4-C10-F11 -173°	1.17
5	C1-C2-O3-C4 0°; C2-O3-C4-C5 -158°; O3-C4-C5-C6 97°; C5-C6-C7-C8 -119°; O3-C4-C10-F11 67°	1.29

**O/C(=C/c1ccccc1)CC1CC1**

conformer	shape	energy above the lowest (kcal/mol)
1	H14-O1-C2-C3 4°; C2-C3-C4-C5 -143°; O1-C2-C10-C11 75°; C2-C10-C11-C12 -155°	0.00
2	H14-O1-C2-C3 1°; C2-C3-C4-C5 -130°; O1-C2-C10-C11 -64°; C2-C10-C11-C12 -83°	0.05
3	H14-O1-C2-C3 -3°; C2-C3-C4-C5 136°; O1-C2-C10-C11 56°; C2-C10-C11-C12 -88°	0.95

**O/C(=C\c1ccccc1)CC1CC1**

conformer	shape	energy above the lowest (kcal/mol)
1	H14-O1-C2-C3 -6°; C2-C3-C4-C5 137°; O1-C2-C10-C11 175°; C2-C10-C11-C12 84°	0.00
2	H14-O1-C2-C3 -5°; C2-C3-C4-C5 137°; O1-C2-C10-C11 62°; C2-C10-C11-C12 80°	0.10
3	H14-O1-C2-C3 -168°; C2-C3-C4-C5 -6°; O1-C2-C10-C11 -50°; C2-C10-C11-C12 89°	0.36
4	H14-O1-C2-C3 4°; C2-C3-C4-C5 -137°; O1-C2-C10-C11 -66°; C2-C10-C11-C12 156°	0.49
5	H14-O1-C2-C3 5°; C2-C3-C4-C5 -137°; O1-C2-C10-C11 -82°; C2-C10-C11-C12 -43°	1.20

**CC[C@H]1c2cnncc2C[C@@H](CF)[C@@H]1C#N**

conformer	shape	energy above the lowest (kcal/mol)
1	C1-C2-C3-C4 -60°; C10-C11-C12-F13 62°	0.00
2	C1-C2-C3-C4 176°; C10-C11-C12-F13 61°	1.08
3	C1-C2-C3-C4 176°; C10-C11-C12-F13 -58°	2.01
4	C1-C2-C3-C4 169°; C10-C11-C12-F13 172°	2.25

**CC(=O)O[C@H]1CCC[C@H]1F**

conformer	shape	energy above the lowest (kcal/mol)
1	C1-C2-O4-C5 180°; C2-O4-C5-C6 168°	0.00
2	C1-C2-O4-C5 179°; C2-O4-C5-C6 79°	0.63
3	C1-C2-O4-C5 179°; C2-O4-C5-C6 86°	1.34
4	C1-C2-O4-C5 -177°; C2-O4-C5-C6 -60°	4.49